Tautomers, calculated (gas phase, 298.15 K, ±0.5 kcal/mol)

tautomer A	tautomer B	ΔH (A to B) (kcal/mol)	ΔG (A to B) (kcal/mol)
COc1cncc(OC(C)=O)c1	C=C(O)Oc1cncc(OC)c1	24.7	25.2
CS(=O)(=O)c1cncc(C(N)=O)c1	CS(=O)(=O)c1cncc(C(=N)O)c1	11.7	12.0
CS(=O)(=O)c1cncc(S)c1	CS(=O)(=O)C1=CN=CC(=S)C1	26.7	26.7